## Conformers, computed (isolated molecules, atoms numbered as in the SMILES, hydrogens last, from a machine-learned potential, ±0.4 kJ/mol)

### CC(=O)CC=C=Cc1ccc(F)cc1

conformer: shape | relative energy (kJ/mol)
1: C1-C2-C4-C5 180°; C2-C4-C5-C6 112°; C6-C7-C8-C9 0° | 0.0
2: C1-C2-C4-C5 171°; C2-C4-C5-C6 -122°; C6-C7-C8-C9 3° | 0.1
3: C1-C2-C4-C5 90°; C2-C4-C5-C6 -104°; C6-C7-C8-C9 8° | 0.7
4: C1-C2-C4-C5 167°; C2-C4-C5-C6 -128°; C6-C7-C8-C9 177° | 1.5
5: C1-C2-C4-C5 -87°; C2-C4-C5-C6 112°; C6-C7-C8-C9 177° | 1.8

### CC(=O)CC=C=Cc1cccs1

1: C1-C2-C4-C5 85°; C2-C4-C5-C6 -113°; C6-C7-C8-C9 -175° | 0.0
2: C1-C2-C4-C5 -86°; C2-C4-C5-C6 105°; C6-C7-C8-C9 -8° | 4.7
3: C1-C2-C4-C5 -174°; C2-C4-C5-C6 121°; C6-C7-C8-C9 -4° | 5.1
4: C1-C2-C4-C5 -168°; C2-C4-C5-C6 129°; C6-C7-C8-C9 -1° | 5.1
5: C1-C2-C4-C5 164°; C2-C4-C5-C6 -131°; C6-C7-C8-C9 -4° | 6.1

### CC(=O)CCC=C=CC(F)F

1: C1-C2-C4-C5 -167°; C2-C4-C5-C6 69°; C4-C5-C6-C7 0°; C7-C8-C9-F10 122° | 0.0
2: C1-C2-C4-C5 -179°; C2-C4-C5-C6 179°; C4-C5-C6-C7 -1°; C7-C8-C9-F10 125° | 7.1
3: C1-C2-C4-C5 171°; C2-C4-C5-C6 -66°; C4-C5-C6-C7 -111°; C7-C8-C9-F10 121° | 7.4
4: C1-C2-C4-C5 174°; C2-C4-C5-C6 177°; C4-C5-C6-C7 116°; C7-C8-C9-F10 -121° | 10.5

### CC(=O)CCC=C=CCCl

1: C1-C2-C4-C5 179°; C2-C4-C5-C6 -180°; C4-C5-C6-C7 -2°; C7-C8-C9-Cl10 -111° | 0.0
2: C1-C2-C4-C5 -45°; C2-C4-C5-C6 -62°; C4-C5-C6-C7 -10°; C7-C8-C9-Cl10 123° | 1.9
3: C1-C2-C4-C5 -171°; C2-C4-C5-C6 66°; C4-C5-C6-C7 110°; C7-C8-C9-Cl10 -117° | 2.0
4: C1-C2-C4-C5 -69°; C2-C4-C5-C6 -60°; C4-C5-C6-C7 98°; C7-C8-C9-Cl10 118° | 2.4
5: C1-C2-C4-C5 175°; C2-C4-C5-C6 176°; C4-C5-C6-C7 111°; C7-C8-C9-Cl10 -118° | 5.2